## Bonds broken and formed, computed (isolated molecules, 298.15 K, bond dissociation enthalpies in kJ/mol, from a machine-learned potential, ±2 kJ/mol)

C=Cc1cc(F)ccn1 + OO → O + C=C(O)c1cc(F)ccn1; broken H-C in C=Cc1cc(F)ccn1 446.2, O-O in OO 209.5; formed H-O in O 496.4, C-O in C=C(O)c1cc(F)ccn1 459.6; ΔH 655.7 - 956.0 = -300.3 kJ/mol